Computed bond lengths and angles (gas phase, atoms numbered as in the SMILES, hydrogens last):

O=[N+]([O-])c1ncsc1C(F)F

bond	length (Å)
O1=N2	1.213
N2-O3	1.228
N2-C4	1.459
C4:N5	1.353
N5:C6	1.302
C6:S7	1.716
S7:C8	1.710
C8-C9	1.499
C9-F10	1.360
C9-F11	1.352
C8:C4	1.369

angle	value (degrees)
O1-N2-O3	125.9
O1-N2-C4	118.1
O3-N2-C4	116.0
N2-C4-N5	118.4
N2-C4-C8	123.7
N5-C4-C8	117.9
C4-N5-C6	108.8
N5-C6-S7	115.8
C6-S7-C8	89.5
S7-C8-C9	120.8
S7-C8-C4	108.0
C9-C8-C4	131.1
C8-C9-F10	108.5
C8-C9-F11	110.0

CC(C)c1cccc(C(=O)CC(N)=O)c1

bond	length (Å)
C1-C2	1.528
C2-C3	1.528
C2-C4	1.510
C4:C5	1.392
C5:C6	1.395
C6:C7	1.384
C7:C8	1.398
C8-C9	1.485
C9=O10	1.217
C9-C11	1.518
C11-C12	1.524
C12-N13	1.355
C12=O14	1.215
C8:C15	1.394
C15:C4	1.396

angle	value (degrees)
C1-C2-C3	110.7
C1-C2-C4	111.2
C3-C2-C4	111.1
C2-C4-C5	121.3
C2-C4-C15	120.4
C5-C4-C15	118.2
C4-C5-C6	121.2
C5-C6-C7	120.1
C6-C7-C8	119.4
C7-C8-C9	118.8
C7-C8-C15	120.1
C9-C8-C15	121.1
C8-C9-O10	121.8
C8-C9-C11	118.6

CS(=O)(=O)c1nsnc1/C=N\O

bond	length (Å)
C1-S2	1.757
S2=O3	1.430
S2=O4	1.430
S2-C5	1.778
C5:N6	1.313
N6:S7	1.628
S7:N8	1.626
N8:C9	1.330
C9-C10	1.457
C10=N11	1.289
N11-O12	1.361
C9:C5	1.433

angle	value (degrees)
C1-S2-O3	109.4
C1-S2-O4	109.4
C1-S2-C5	103.2
O3-S2-O4	120.1
O3-S2-C5	106.7
O4-S2-C5	106.7
S2-C5-N6	120.9
S2-C5-C9	124.3
N6-C5-C9	114.7
C5-N6-S7	107.1
N6-S7-N8	98.4
S7-N8-C9	108.6
N8-C9-C10	123.4
N8-C9-C5	111.2

COC(=O)/C(O)=C/C(=O)C[S@@](C)=O

bond	length (Å)
C1-O2	1.435
O2-C3	1.327
C3=O4	1.204
C3-C5	1.504
C5-O6	1.319
C5=C7	1.358
C7-C8	1.445
C8=O9	1.239
C8-C10	1.502
C10-S11	1.834
S11-C12	1.793
S11=O13	1.478

angle	value (degrees)
C1-O2-C3	114.2
O2-C3-O4	125.3
O2-C3-C5	112.0
O4-C3-C5	122.7
C3-C5-O6	116.0
C3-C5-C7	119.4
O6-C5-C7	124.6
C5-C7-C8	119.8
C7-C8-O9	121.9
C7-C8-C10	118.3
O9-C8-C10	119.7
C8-C10-S11	110.9
C10-S11-C12	96.1
C10-S11-O13	105.7

c1nncc2c1C[C@@H]1CCC[C@H]1C2

bond	length (Å)
C1:N2	1.326
N2:N3	1.337
N3:C4	1.326
C4:C5	1.400
C5:C6	1.384
C6-C7	1.508
C7-C8	1.517
C8-C9	1.526
C9-C10	1.547
C10-C11	1.547
C11-C12	1.526
C12-C13	1.517
C6:C1	1.400
C12-C8	1.526
C13-C5	1.508

angle	value (degrees)
N2-C1-C6	125.1
C1-N2-N3	118.8
N2-N3-C4	118.8
N3-C4-C5	125.1
C4-C5-C6	116.1
C4-C5-C13	121.1
C6-C5-C13	122.8
C5-C6-C7	122.8
C5-C6-C1	116.1
C7-C6-C1	121.1
C6-C7-C8	110.9
C7-C8-C9	116.9
C7-C8-C12	110.9
C9-C8-C12	103.0

c1nncc2c1C[C@H]1CCC[C@H]1C2

bond	length (Å)
C1:N2	1.332
N2:N3	1.332
N3:C4	1.332
C4:C5	1.392
C5:C6	1.384
C6-C7	1.496
C7-C8	1.535
C8-C9	1.537
C9-C10	1.525
C10-C11	1.525
C11-C12	1.537
C12-C13	1.536
C6:C1	1.392
C12-C8	1.564
C13-C5	1.496

angle	value (degrees)
N2-C1-C6	124.2
C1-N2-N3	119.2
N2-N3-C4	119.2
N3-C4-C5	124.2
C4-C5-C6	116.6
C4-C5-C13	125.4
C6-C5-C13	118.0
C5-C6-C7	118.0
C5-C6-C1	116.6
C7-C6-C1	125.4
C6-C7-C8	110.1
C7-C8-C9	112.5
C7-C8-C12	113.5
C9-C8-C12	105.2